Reaction enthalpies from bond strengths, calculated (gas phase, 298.15 K, bond dissociation enthalpies in kcal/mol, ±0.5 kcal/mol):

C#Cc1cocc1OC + Cl (hydrogen chloride) → CCl (chloromethane) + C#Cc1cocc1O: ΔH -3.5 kcal/mol
  broken: C-O in C#Cc1cocc1OC 60.5, Cl-H in Cl (hydrogen chloride) 103.0
  formed: C-Cl in CCl (chloromethane) 83.6, O-H in C#Cc1cocc1O 83.4

FCc1ccncc1 + CCl (chloromethane) → C (methane) + FCc1ccncc1Cl: ΔH -5.2 kcal/mol
  broken: H-C in FCc1ccncc1 113.1, C-Cl in CCl (chloromethane) 83.6
  formed: H-C in C (methane) 104.7, C-Cl in FCc1ccncc1Cl 97.2

O=CCC(=O)C=CO + CCl (chloromethane) → COC=CC(=O)CC=O + Cl (hydrogen chloride): ΔH 9.2 kcal/mol
  broken: O-H in O=CCC(=O)C=CO 94.2, C-Cl in CCl (chloromethane) 83.6
  formed: O-C in COC=CC(=O)CC=O 65.6, H-Cl in Cl (hydrogen chloride) 103.0

COCOCCN + [H][H] (hydrogen) → NCCO (ethanolamine) + COC (dimethyl ether): ΔH -9.6 kcal/mol
  broken: O-C in COCOCCN 89.0, H-H in [H][H] (hydrogen) 104.1
  formed: O-H in NCCO (ethanolamine) 106.6, C-H in COC (dimethyl ether) 96.1

CSCC(C)SC + O (water) → CSCC(CO)SC + [H][H] (hydrogen): ΔH 20.4 kcal/mol
  broken: C-H in CSCC(C)SC 101.8, O-H in O (water) 118.6
  formed: C-O in CSCC(CO)SC 95.9, H-H in [H][H] (hydrogen) 104.1

COC1CCCCC1S + ClCl (chlorine) → COC1CCC(Cl)CC1S + Cl (hydrogen chloride): ΔH -31.4 kcal/mol
  broken: C-H in COC1CCCCC1S 99.3, Cl-Cl in ClCl (chlorine) 57.8
  formed: C-Cl in COC1CCC(Cl)CC1S 85.5, H-Cl in Cl (hydrogen chloride) 103.0

C=Cc1nncs1 + O (water) → Oc1nncs1 + C=C (ethylene): ΔH 13.1 kcal/mol
  broken: C-C in C=Cc1nncs1 119.4, O-H in O (water) 118.6
  formed: C-O in Oc1nncs1 114.4, C-H in C=C (ethylene) 110.5

O=C(CF)C1CO1 + CCl (chloromethane) → CC1CO1 (methyloxirane) + O=C(Cl)CF: ΔH -8.5 kcal/mol
  broken: C-C in O=C(CF)C1CO1 88.2, C-Cl in CCl (chloromethane) 83.6
  formed: C-C in CC1CO1 (methyloxirane) 96.7, C-Cl in O=C(Cl)CF 83.6

CC(=O)CC(=S)OCO + [H][H] (hydrogen) → CC(C)=O (acetone) + OCOC=S: ΔH -5.5 kcal/mol
  broken: C-C in CC(=O)CC(=S)OCO 83.2, H-H in [H][H] (hydrogen) 104.1
  formed: C-H in CC(C)=O (acetone) 96.4, C-H in OCOC=S 96.4